## Computed conformers (isolated molecules, atoms numbered as in the SMILES, hydrogens last, from a machine-learned potential, ±0.1 kcal/mol)

### COC(=O)c1nnccc1C(C)(C)CO[C@H]1C[C@@H](Cl)C1

conformer,shape,relative energy (kcal/mol)
1,C1-O2-C3-O4 2°; O2-C3-C5-N6 68°; C9-C10-C11-C12 -17°; C10-C11-C14-O15 -62°; C11-C14-O15-C16 142°,0.00
2,C1-O2-C3-O4 3°; O2-C3-C5-N6 68°; C9-C10-C11-C12 -16°; C10-C11-C14-O15 -60°; C11-C14-O15-C16 169°,0.27
3,C1-O2-C3-O4 -2°; O2-C3-C5-N6 -69°; C9-C10-C11-C12 134°; C10-C11-C14-O15 -179°; C11-C14-O15-C16 166°,0.69
4,C1-O2-C3-O4 -2°; O2-C3-C5-N6 -69°; C9-C10-C11-C12 16°; C10-C11-C14-O15 -180°; C11-C14-O15-C16 179°,0.95
5,C1-O2-C3-O4 2°; O2-C3-C5-N6 68°; C9-C10-C11-C12 102°; C10-C11-C14-O15 -62°; C11-C14-O15-C16 -174°,1.14

### COC(=O)c1nncnc1C(=O)[C@@H](OC)[C@@H]1[C@@H](O)[C@@H]1OC

conformer,shape,relative energy (kcal/mol)
1,C1-O2-C3-O4 -1°; O2-C3-C5-N6 -38°; N9-C10-C11-O12 117°; C10-C11-C13-O14 159°; C11-C13-O14-C15 -69°,0.00
2,C1-O2-C3-O4 1°; O2-C3-C5-N6 10°; N9-C10-C11-O12 -91°; C10-C11-C13-O14 9°; C11-C13-O14-C15 -114°,0.29
3,C1-O2-C3-O4 -1°; O2-C3-C5-N6 58°; N9-C10-C11-O12 -142°; C10-C11-C13-O14 57°; C11-C13-O14-C15 70°,2.26

### COC(=O)c1nncnc1C(=O)[C@@H](OC)[C@@H]1[C@@H](O)[C@H]1OC

conformer,shape,relative energy (kcal/mol)
1,C1-O2-C3-O4 4°; O2-C3-C5-N6 -8°; N9-C10-C11-O12 -85°; C10-C11-C13-O14 -53°; C11-C13-O14-C15 -69°; hydrogen bond O18-H···O20 2.13 Å,0.00
2,C1-O2-C3-O4 0°; O2-C3-C5-N6 53°; N9-C10-C11-O12 -137°; C10-C11-C13-O14 52°; C11-C13-O14-C15 76°; hydrogen bond O18-H···O20 2.12 Å,0.26
3,C1-O2-C3-O4 -1°; O2-C3-C5-N6 30°; N9-C10-C11-O12 53°; C10-C11-C13-O14 5°; C11-C13-O14-C15 82°; hydrogen bond O18-H···O20 2.12 Å,0.37
4,C1-O2-C3-O4 1°; O2-C3-C5-N6 20°; N9-C10-C11-O12 65°; C10-C11-C13-O14 -7°; C11-C13-O14-C15 -171°; hydrogen bond O18-H···O20 2.18 Å,0.80
5,C1-O2-C3-O4 -1°; O2-C3-C5-N6 -26°; N9-C10-C11-O12 110°; C10-C11-C13-O14 -176°; C11-C13-O14-C15 72°,1.93

### COC(=O)c1nncnc1C(=O)[C@@H](OC)[C@@H]1[C@H](O)[C@@H]1OC

conformer,shape,relative energy (kcal/mol)
1,C1-O2-C3-O4 1°; O2-C3-C5-N6 29°; N9-C10-C11-O12 55°; C10-C11-C13-O14 4°; C11-C13-O14-C15 -161°; hydrogen bond O18-H···O20 2.06 Å,0.00
2,C1-O2-C3-O4 1°; O2-C3-C5-N6 24°; N9-C10-C11-O12 59°; C10-C11-C13-O14 3°; C11-C13-O14-C15 -159°; hydrogen bond O18-H···O20 2.05 Å,0.03
3,C1-O2-C3-O4 -5°; O2-C3-C5-N6 132°; N9-C10-C11-O12 126°; C10-C11-C13-O14 158°; C11-C13-O14-C15 -67°,0.80
4,C1-O2-C3-O4 0°; O2-C3-C5-N6 51°; N9-C10-C11-O12 -134°; C10-C11-C13-O14 51°; C11-C13-O14-C15 77°; hydrogen bond O18-H···O20 2.11 Å,2.43
5,C1-O2-C3-O4 -4°; O2-C3-C5-N6 77°; N9-C10-C11-O12 -156°; C10-C11-C13-O14 -80°; C11-C13-O14-C15 -76°; hydrogen bond O18-H···O20 2.15 Å,2.49

### COC(=O)c1nncnc1C(=O)[C@@H](OC)[C@@H]1[C@H](O)[C@H]1OC

conformer,shape,relative energy (kcal/mol)
1,C1-O2-C3-O4 1°; O2-C3-C5-N6 -57°; N9-C10-C11-O12 138°; C10-C11-C13-O14 171°; C11-C13-O14-C15 -70°,0.00
2,C1-O2-C3-O4 1°; O2-C3-C5-N6 21°; N9-C10-C11-O12 65°; C10-C11-C13-O14 -9°; C11-C13-O14-C15 -160°,1.20
3,C1-O2-C3-O4 0°; O2-C3-C5-N6 5°; N9-C10-C11-O12 74°; C10-C11-C13-O14 -9°; C11-C13-O14-C15 -160°,1.27
4,C1-O2-C3-O4 -1°; O2-C3-C5-N6 -32°; N9-C10-C11-O12 115°; C10-C11-C13-O14 -176°; C11-C13-O14-C15 69°,1.49
5,C1-O2-C3-O4 1°; O2-C3-C5-N6 37°; N9-C10-C11-O12 -126°; C10-C11-C13-O14 33°; C11-C13-O14-C15 -140°; hydrogen bond O18-H···O4 1.98 Å,2.54

### COC(=O)c1nnco1

conformer,shape,relative energy (kcal/mol)
1,C1-O2-C3-O4 0°; O2-C3-C5-N6 1°,0.00
2,C1-O2-C3-O4 0°; O2-C3-C5-N6 -179°,0.92
3,C1-O2-C3-O4 -173°; O2-C3-C5-N6 19°,6.58